**Bond strengths (computed, gas phase, 298.15 K, machine-learned potential, ±0.6 kcal/mol)**

**O=C1OCC(CO)C1C1CC1**

bond: radicals formed; bond dissociation enthalpy (kcal/mol)
C-C: O=C1OC[CH]C1C1CC1 + [CH2]O; 86.6
C-O: [CH2]C1COC(=O)C1C1CC1 + [OH]; 94.3
C-C: O=C1[CH]C(CO)CO1 + [CH]1CC1; 94.6
C-H: O=C1O[CH]C(CO)C1C1CC1 + [H]; 97.5
C-H: O=C1OC[C](CO)C1C1CC1 + [H]; 98.8
C-H: O=C1OCC([CH]O)C1C1CC1 + [H]; 95.0
O-H: [O]CC1COC(=O)C1C1CC1 + [H]; 105.4
C-H: O=C1OCC(CO)[C]1C1CC1 + [H]; 88.3
C-H: O=C1OCC(CO)C1[C]1CC1 + [H]; 105.8
C-H: O=C1OCC(CO)C1C1[CH]C1 + [H]; 109.0

**N#CCOC(=O)c1cccc(-c2ccccc2)c1**

C-C: [C]#N + [CH2]OC(=O)c1cccc(-c2ccccc2)c1; 114.2
C-O: [CH2]C#N + [O]C(=O)c1cccc(-c2ccccc2)c1; 76.6
C-O: N#CC[O] + O=[C]c1cccc(-c2ccccc2)c1; 100.8
C-C: N#CCO[C]=O + [c]1cccc(-c2ccccc2)c1; 110.0
C-C: N#CCOC(=O)c1c[c]ccc1 + [c]1ccccc1; 118.6
C-H: N#C[CH]OC(=O)c1cccc(-c2ccccc2)c1 + [H]; 90.2
C-H: N#CCOC(=O)c1[c]ccc(-c2ccccc2)c1 + [H]; 114.3
C-H: N#CCOC(=O)c1c[c]cc(-c2ccccc2)c1 + [H]; 113.2
C-H: N#CCOC(=O)c1cc[c]c(-c2ccccc2)c1 + [H]; 112.7
C-H: N#CCOC(=O)c1cccc(-c2[c]cccc2)c1 + [H]; 112.5
C-H: N#CCOC(=O)c1cccc(-c2c[c]ccc2)c1 + [H]; 112.8
C-H: N#CCOC(=O)c1cccc(-c2cc[c]cc2)c1 + [H]; 113.1
C-H: N#CCOC(=O)c1[c]c(-c2ccccc2)ccc1 + [H]; 113.7

**CC(C)C1CC(=O)N(C(C)(C)C)C1**

C-C: [CH3] + C[CH]C1CC(=O)N(C(C)(C)C)C1; 89.1
C-C: C[CH]C + CC(C)(C)N1C[CH]CC1=O; 86.7
C-N: CC(C)C1C[N]C(=O)C1 + C[C](C)C; 91.3
C-C: C[C](C)N1CC(C(C)C)CC1=O + [CH3]; 83.2
C-H: [CH2]C(C)C1CC(=O)N(C(C)(C)C)C1 + [H]; 101.9
C-H: C[C](C)C1CC(=O)N(C(C)(C)C)C1 + [H]; 97.7
C-H: CC(C)[C]1CC(=O)N(C(C)(C)C)C1 + [H]; 97.2
C-H: CC(C)C1[CH]C(=O)N(C(C)(C)C)C1 + [H]; 95.3
C-H: [CH2]C(C)(C)N1CC(C(C)C)CC1=O + [H]; 102.7
C-H: CC(C)C1[CH]N(C(C)(C)C)C(=O)C1 + [H]; 92.4

**C=CC(S)OC(=O)Cc1ccncc1**

C-C: [CH]=C + O=C(Cc1ccncc1)O[CH]S; 98.2
C-S: C=C[CH]OC(=O)Cc1ccncc1 + [SH]; 59.7
C-O: C=C[CH]S + [O]C(=O)Cc1ccncc1; 72.4
C-O: C=CC([O])S + O=[C]Cc1ccncc1; 97.2
C-C: C=CC(S)O[C]=O + [CH2]c1ccncc1; 82.2
C-C: [CH2]C(=O)OC(S)C=C + [c]1ccncc1; 98.0
C-H: [CH]=CC(S)OC(=O)Cc1ccncc1 + [H]; 112.6
C-H: C=[C]C(S)OC(=O)Cc1ccncc1 + [H]; 110.6
C-H: C=C[C](S)OC(=O)Cc1ccncc1 + [H]; 84.1
S-H: C=CC([S])OC(=O)Cc1ccncc1 + [H]; 88.1
C-H: C=CC(S)OC(=O)[CH]c1ccncc1 + [H]; 86.0
C-H: C=CC(S)OC(=O)Cc1[c]cncc1 + [H]; 113.6
C-H: C=CC(S)OC(=O)Cc1c[c]ncc1 + [H]; 107.4